Bonds broken and formed, computed (isolated molecules, 298.15 K, bond dissociation enthalpies in kJ/mol, ±2 kJ/mol)

CSC=NOC(=O)CCc1ccccc1 + hydrogen chloride, Cl → chlorobenzene, Clc1ccccc1 + CCC(=O)ON=CSC
Broken: C-C in CSC=NOC(=O)CCc1ccccc1 432.0, Cl-H in hydrogen chloride, Cl 431.1
Formed: C-Cl in chlorobenzene, Clc1ccccc1 405.4, C-H in CCC(=O)ON=CSC 426.3
ΔH = 863.1 - 831.7 = 31.4 kJ/mol

CSC=NOC(C)=O + methane, C → methyl acetate, COC(C)=O + CSC=N
Broken: O-N in CSC=NOC(C)=O 206.5, C-H in methane, C 438.0
Formed: O-C in methyl acetate, COC(C)=O 364.8, N-H in CSC=N 372.8
ΔH = 644.5 - 737.6 = -93.1 kJ/mol

N#CCC=NOC(=O)CC(=O)O + methane, C → COC(=O)CC(=O)O + N#CCC=N
Broken: O-N in N#CCC=NOC(=O)CC(=O)O 224.3, C-H in methane, C 438.0
Formed: O-C in COC(=O)CC(=O)O 376.4, N-H in N#CCC=N 384.0
ΔH = 662.3 - 760.4 = -98.1 kJ/mol

N#Cc1ccc(C=NOC(=O)CBr)cc1 + chlorine, ClCl → hydrogen chloride, Cl + N#Cc1ccc(C=NOC(=O)CBr)c(Cl)c1
Broken: H-C in N#Cc1ccc(C=NOC(=O)CBr)cc1 476.5, Cl-Cl in chlorine, ClCl 242.0
Formed: H-Cl in hydrogen chloride, Cl 431.1, C-Cl in N#Cc1ccc(C=NOC(=O)CBr)c(Cl)c1 400.6
ΔH = 718.5 - 831.7 = -113.2 kJ/mol